Reaction thermochemistry (calculated, gas phase, 298.15 K, from a machine-learned potential, ±0.5 kcal/mol):

reaction,type,heat of reaction (kcal/mol),ΔG (kcal/mol),log10 K
NC1CCCO1 + ClCl → NC1OCCC1Cl + Cl,chlorination of a saturated carbon,-30.3,-29.2,21.4